# Electron affinities of radicals (computed, gas phase, 298.15 K, from a machine-learned potential, ±0.6 kcal/mol)

{"radical": "[NH]C(=O)c1ccc2cccc(C=O)c2c1", "anion": "[NH-]C(=O)c1ccc2cccc(C=O)c2c1", "electron_affinity_kcal_per_mol": 76.6}
{"radical": "[NH]C(=O)c1ccc2cccc(CO)c2c1", "anion": "[NH-]C(=O)c1ccc2cccc(CO)c2c1", "electron_affinity_kcal_per_mol": 75.0}
{"radical": "NC(=O)c1ccc2cccc(C[O])c2c1", "anion": "NC(=O)c1ccc2cccc(C[O-])c2c1", "electron_affinity_kcal_per_mol": 61.1}
{"radical": "[NH]C(=O)c1ccc2cccc(Cl)c2c1", "anion": "[NH-]C(=O)c1ccc2cccc(Cl)c2c1", "electron_affinity_kcal_per_mol": 74.3}